Molecules relaxed and distorted, calculated positions (Å). Atoms in the order of the SMILES, hydrogens last

**C=C(C)/C=C\C=C\[SiH3]**

2.666 eV higher:
| atom | x (Å) | y (Å) | z (Å) |
| --- | --- | --- | --- |
| C1 | 1.502 | 1.182 | -3.006 |
| C2 | 0.988 | 0.905 | -1.757 |
| C3 | 0.961 | 1.684 | -0.618 |
| C4 | 0.372 | -0.524 | -1.647 |
| C5 | -0.435 | -1.084 | -0.660 |
| C6 | -0.510 | -0.618 | 0.670 |
| C7 | -1.134 | -1.531 | 1.596 |
| Si8 | -1.421 | -0.960 | 3.341 |
| H9 | 1.378 | 0.686 | -3.789 |
| H10 | 1.911 | 2.180 | -3.189 |
| H11 | 1.414 | 2.706 | -0.976 |
| H12 | 1.594 | 1.293 | 0.109 |
| H13 | 0.031 | 2.082 | -0.137 |
| H14 | 0.324 | -1.076 | -2.535 |
| H15 | -0.771 | -2.143 | -0.988 |
| H16 | -0.251 | 0.264 | 0.982 |
| H17 | -1.391 | -2.436 | 1.236 |
| H18 | -2.780 | -0.836 | 3.633 |
| H19 | -0.725 | 0.504 | 3.507 |
| H20 | -0.715 | -1.951 | 4.190 |

Relaxed:
| atom | x (Å) | y (Å) | z (Å) |
| --- | --- | --- | --- |
| C1 | 1.394 | 1.219 | -2.997 |
| C2 | 0.894 | 0.839 | -1.808 |
| C3 | 1.000 | 1.752 | -0.621 |
| C4 | 0.253 | -0.471 | -1.729 |
| C5 | -0.335 | -1.121 | -0.699 |
| C6 | -0.519 | -0.711 | 0.682 |
| C7 | -1.140 | -1.489 | 1.592 |
| Si8 | -1.378 | -0.969 | 3.353 |
| H9 | 1.324 | 0.575 | -3.863 |
| H10 | 1.879 | 2.177 | -3.122 |
| H11 | 1.513 | 2.669 | -0.900 |
| H12 | 1.557 | 1.283 | 0.190 |
| H13 | 0.015 | 2.017 | -0.238 |
| H14 | 0.257 | -1.005 | -2.673 |
| H15 | -0.738 | -2.102 | -0.926 |
| H16 | -0.145 | 0.255 | 0.993 |
| H17 | -1.507 | -2.456 | 1.256 |
| H18 | -2.812 | -0.923 | 3.704 |
| H19 | -0.789 | 0.374 | 3.526 |
| H20 | -0.722 | -1.913 | 4.280 |

**C=Cc1cccc(-c2ccc(F)cc2)c1**

0.430 eV higher:
| atom | x (Å) | y (Å) | z (Å) |
| --- | --- | --- | --- |
| C1 | 2.454 | -3.966 | -0.741 |
| C2 | 1.446 | -3.134 | -0.435 |
| C3 | 1.347 | -1.699 | -0.629 |
| C4 | 2.296 | -1.000 | -1.406 |
| C5 | 2.168 | 0.377 | -1.572 |
| C6 | 1.086 | 1.071 | -0.976 |
| C7 | 0.173 | 0.407 | -0.247 |
| C8 | -0.929 | 1.126 | 0.382 |
| C9 | -1.597 | 2.178 | -0.266 |
| C10 | -2.663 | 2.849 | 0.352 |
| C11 | -2.999 | 2.514 | 1.608 |
| F12 | -4.046 | 3.150 | 2.196 |
| C13 | -2.432 | 1.440 | 2.309 |
| C14 | -1.381 | 0.754 | 1.701 |
| C15 | 0.280 | -1.009 | -0.077 |
| H16 | 2.398 | -5.013 | -0.560 |
| H17 | 3.374 | -3.601 | -1.253 |
| H18 | 0.550 | -3.618 | 0.054 |
| H19 | 3.098 | -1.509 | -1.880 |
| H20 | 2.903 | 0.896 | -2.186 |
| H21 | 1.092 | 2.139 | -1.104 |
| H22 | -1.249 | 2.409 | -1.229 |
| H23 | -3.145 | 3.710 | -0.138 |
| H24 | -2.808 | 1.190 | 3.302 |
| H25 | -0.908 | -0.036 | 2.219 |
| H26 | -0.412 | -1.551 | 0.453 |

Relaxed:
| atom | x (Å) | y (Å) | z (Å) |
| --- | --- | --- | --- |
| C1 | 2.447 | -3.955 | -0.764 |
| C2 | 1.426 | -3.158 | -0.436 |
| C3 | 1.352 | -1.706 | -0.646 |
| C4 | 2.288 | -1.003 | -1.413 |
| C5 | 2.168 | 0.368 | -1.576 |
| C6 | 1.121 | 1.063 | -0.981 |
| C7 | 0.170 | 0.386 | -0.218 |
| C8 | -0.950 | 1.112 | 0.420 |
| C9 | -1.585 | 2.167 | -0.241 |
| C10 | -2.635 | 2.858 | 0.352 |
| C11 | -3.042 | 2.481 | 1.618 |
| F12 | -4.056 | 3.144 | 2.199 |
| C13 | -2.442 | 1.442 | 2.306 |
| C14 | -1.394 | 0.762 | 1.698 |
| C15 | 0.300 | -0.997 | -0.065 |
| H16 | 2.405 | -5.015 | -0.564 |
| H17 | 3.347 | -3.577 | -1.230 |
| H18 | 0.560 | -3.598 | 0.047 |
| H19 | 3.102 | -1.529 | -1.891 |
| H20 | 2.900 | 0.903 | -2.166 |
| H21 | 1.051 | 2.136 | -1.096 |
| H22 | -1.271 | 2.438 | -1.239 |
| H23 | -3.137 | 3.668 | -0.154 |
| H24 | -2.784 | 1.186 | 3.297 |
| H25 | -0.899 | -0.036 | 2.234 |
| H26 | -0.443 | -1.540 | 0.504 |

**FC(F)(F)c1ccc(COCc2cccs2)cc1**

Relaxed:
| atom | x (Å) | y (Å) | z (Å) |
| --- | --- | --- | --- |
| F1 | 1.917 | -1.754 | -4.675 |
| C2 | 1.987 | -0.648 | -3.925 |
| F3 | 3.267 | -0.264 | -3.900 |
| F4 | 1.308 | 0.306 | -4.582 |
| C5 | 1.437 | -0.870 | -2.549 |
| C6 | 1.975 | -0.187 | -1.468 |
| C7 | 1.421 | -0.361 | -0.203 |
| C8 | 0.343 | -1.218 | -0.011 |
| C9 | -0.245 | -1.422 | 1.362 |
| O10 | -1.659 | -1.352 | 1.372 |
| C11 | -2.165 | -0.077 | 1.004 |
| C12 | -1.695 | 1.028 | 1.895 |
| C13 | -0.953 | 2.122 | 1.545 |
| C14 | -0.659 | 2.970 | 2.650 |
| C15 | -1.178 | 2.491 | 3.818 |
| S16 | -2.026 | 1.022 | 3.583 |
| C17 | -0.190 | -1.896 | -1.109 |
| C18 | 0.348 | -1.723 | -2.374 |
| H19 | 2.817 | 0.474 | -1.610 |
| H20 | 1.830 | 0.178 | 0.642 |
| H21 | 0.184 | -0.693 | 2.056 |
| H22 | -0.010 | -2.420 | 1.728 |
| H23 | -3.247 | -0.185 | 1.046 |
| H24 | -1.883 | 0.172 | -0.023 |
| H25 | -0.631 | 2.307 | 0.531 |
| H26 | -0.089 | 3.883 | 2.581 |
| H27 | -1.104 | 2.920 | 4.803 |
| H28 | -1.036 | -2.554 | -0.962 |
| H29 | -0.064 | -2.250 | -3.222 |

0.810 eV higher:
| atom | x (Å) | y (Å) | z (Å) |
| --- | --- | --- | --- |
| F1 | 1.917 | -1.754 | -4.675 |
| C2 | 1.987 | -0.648 | -3.925 |
| F3 | 3.267 | -0.264 | -3.900 |
| F4 | 1.173 | 0.497 | -4.713 |
| C5 | 1.437 | -0.870 | -2.549 |
| C6 | 1.975 | -0.187 | -1.468 |
| C7 | 1.421 | -0.361 | -0.203 |
| C8 | 0.343 | -1.218 | -0.011 |
| C9 | -0.245 | -1.422 | 1.362 |
| O10 | -1.659 | -1.352 | 1.372 |
| C11 | -2.165 | -0.077 | 1.004 |
| C12 | -1.695 | 1.028 | 1.895 |
| C13 | -0.953 | 2.122 | 1.545 |
| C14 | -0.659 | 2.970 | 2.650 |
| C15 | -1.178 | 2.491 | 3.818 |
| S16 | -2.026 | 1.022 | 3.583 |
| C17 | -0.190 | -1.896 | -1.109 |
| C18 | 0.348 | -1.723 | -2.374 |
| H19 | 2.817 | 0.474 | -1.610 |
| H20 | 1.830 | 0.178 | 0.642 |
| H21 | 0.184 | -0.693 | 2.056 |
| H22 | -0.010 | -2.420 | 1.728 |
| H23 | -3.247 | -0.185 | 1.046 |
| H24 | -1.883 | 0.172 | -0.023 |
| H25 | -0.631 | 2.307 | 0.531 |
| H26 | -0.089 | 3.883 | 2.581 |
| H27 | -1.104 | 2.920 | 4.803 |
| H28 | -1.036 | -2.554 | -0.962 |
| H29 | -0.064 | -2.250 | -3.222 |

**Cc1ccc([C@@H](C=O)CC#N)cc1**

Relaxed:
| atom | x (Å) | y (Å) | z (Å) |
| --- | --- | --- | --- |
| C1 | -0.171 | -3.479 | 1.525 |
| C2 | -0.150 | -2.153 | 0.821 |
| C3 | 0.679 | -1.938 | -0.278 |
| C4 | 0.716 | -0.704 | -0.918 |
| C5 | -0.077 | 0.348 | -0.470 |
| C6 | -0.035 | 1.700 | -1.145 |
| C7 | -1.446 | 2.147 | -1.456 |
| O8 | -1.940 | 3.163 | -1.035 |
| C9 | 0.684 | 2.764 | -0.309 |
| C10 | 2.091 | 2.418 | -0.121 |
| N11 | 3.203 | 2.124 | -0.001 |
| C12 | -0.910 | 0.140 | 0.629 |
| C13 | -0.946 | -1.095 | 1.263 |
| H14 | -1.147 | -3.673 | 1.968 |
| H15 | 0.060 | -4.291 | 0.838 |
| H16 | 0.568 | -3.502 | 2.326 |
| H17 | 1.304 | -2.744 | -0.640 |
| H18 | 1.374 | -0.557 | -1.765 |
| H19 | 0.479 | 1.584 | -2.105 |
| H20 | -2.020 | 1.455 | -2.095 |
| H21 | 0.617 | 3.736 | -0.796 |
| H22 | 0.205 | 2.858 | 0.664 |
| H23 | -1.541 | 0.943 | 0.991 |
| H24 | -1.604 | -1.243 | 2.109 |

5.383 eV higher:
| atom | x (Å) | y (Å) | z (Å) |
| --- | --- | --- | --- |
| C1 | -0.153 | -3.392 | 1.499 |
| C2 | -0.095 | -2.104 | 0.593 |
| C3 | 0.660 | -1.899 | -0.311 |
| C4 | 0.730 | -0.685 | -0.870 |
| C5 | -0.087 | 0.435 | -0.604 |
| C6 | -0.018 | 1.622 | -1.119 |
| C7 | -1.533 | 2.267 | -1.528 |
| O8 | -2.015 | 3.254 | -1.072 |
| C9 | 0.472 | 2.783 | -0.313 |
| C10 | 2.141 | 2.310 | 0.040 |
| N11 | 3.243 | 2.079 | 0.002 |
| C12 | -0.913 | 0.161 | 0.529 |
| C13 | -0.969 | -1.150 | 1.226 |
| H14 | -1.174 | -3.663 | 2.036 |
| H15 | 0.114 | -4.223 | 0.827 |
| H16 | 0.570 | -3.455 | 2.363 |
| H17 | 1.347 | -2.774 | -0.526 |
| H18 | 1.328 | -0.596 | -1.708 |
| H19 | 0.433 | 1.563 | -2.198 |
| H20 | -1.995 | 1.492 | -2.158 |
| H21 | 0.606 | 3.704 | -0.825 |
| H22 | 0.262 | 2.922 | 0.734 |
| H23 | -1.634 | 0.915 | 1.031 |
| H24 | -1.563 | -1.260 | 2.106 |

**CN(CS)C(=O)CC(N)=O**

Relaxed:
| atom | x (Å) | y (Å) | z (Å) |
| --- | --- | --- | --- |
| C1 | 1.410 | -1.876 | -0.812 |
| N2 | 0.839 | -0.539 | -0.780 |
| C3 | -0.007 | -0.198 | -1.900 |
| S4 | -1.715 | -0.820 | -1.809 |
| C5 | 0.848 | 0.139 | 0.398 |
| O6 | 1.434 | -0.275 | 1.393 |
| C7 | 0.080 | 1.443 | 0.498 |
| C8 | -1.189 | 1.229 | 1.318 |
| N9 | -0.970 | 0.811 | 2.584 |
| O10 | -2.294 | 1.441 | 0.849 |
| H11 | 2.019 | -1.987 | -1.707 |
| H12 | 2.021 | -2.015 | 0.072 |
| H13 | 0.613 | -2.621 | -0.825 |
| H14 | -0.020 | 0.871 | -2.069 |
| H15 | 0.418 | -0.665 | -2.786 |
| H16 | -2.158 | 0.093 | -0.930 |
| H17 | -0.220 | 1.881 | -0.446 |
| H18 | 0.731 | 2.137 | 1.028 |
| H19 | -0.065 | 0.426 | 2.806 |
| H20 | -1.771 | 0.526 | 3.118 |

0.242 eV higher:
| atom | x (Å) | y (Å) | z (Å) |
| --- | --- | --- | --- |
| C1 | 1.424 | -1.883 | -0.800 |
| N2 | 0.801 | -0.541 | -0.778 |
| C3 | -0.026 | -0.216 | -1.903 |
| S4 | -1.678 | -0.805 | -1.800 |
| C5 | 0.867 | 0.141 | 0.389 |
| O6 | 1.435 | -0.283 | 1.361 |
| C7 | 0.081 | 1.451 | 0.505 |
| C8 | -1.215 | 1.198 | 1.329 |
| N9 | -0.979 | 0.825 | 2.587 |
| O10 | -2.323 | 1.426 | 0.848 |
| H11 | 2.065 | -1.996 | -1.725 |
| H12 | 2.085 | -2.024 | 0.058 |
| H13 | 0.623 | -2.641 | -0.814 |
| H14 | -0.029 | 0.846 | -2.077 |
| H15 | 0.426 | -0.683 | -2.805 |
| H16 | -2.190 | 0.071 | -0.941 |
| H17 | -0.184 | 1.872 | -0.465 |
| H18 | 0.760 | 2.141 | 1.040 |
| H19 | -0.028 | 0.445 | 2.807 |
| H20 | -1.777 | 0.536 | 3.143 |

**C[Si](C)(C)[C@@H]1C(=O)N[C@@H]1CO**

Relaxed:
| atom | x (Å) | y (Å) | z (Å) |
| --- | --- | --- | --- |
| C1 | -1.580 | -2.305 | 0.171 |
| Si2 | -0.155 | -1.098 | 0.222 |
| C3 | 0.640 | -1.126 | 1.910 |
| C4 | 1.053 | -1.560 | -1.119 |
| C5 | -0.987 | 0.580 | -0.108 |
| C6 | -1.087 | 0.971 | -1.581 |
| O7 | -1.600 | 0.515 | -2.566 |
| N8 | -0.339 | 2.124 | -1.383 |
| C9 | -0.352 | 1.989 | 0.087 |
| C10 | 1.020 | 2.127 | 0.707 |
| O11 | 1.969 | 1.292 | 0.082 |
| H12 | -1.231 | -3.332 | 0.291 |
| H13 | -2.101 | -2.237 | -0.785 |
| H14 | -2.303 | -2.104 | 0.963 |
| H15 | 1.532 | -0.502 | 1.936 |
| H16 | 0.936 | -2.146 | 2.161 |
| H17 | -0.051 | -0.787 | 2.684 |
| H18 | 1.978 | -0.990 | -1.054 |
| H19 | 1.304 | -2.618 | -1.033 |
| H20 | 0.611 | -1.407 | -2.106 |
| H21 | -1.986 | 0.524 | 0.331 |
| H22 | -0.406 | 2.968 | -1.932 |
| H23 | -1.043 | 2.682 | 0.571 |
| H24 | 0.979 | 1.838 | 1.757 |
| H25 | 1.332 | 3.177 | 0.660 |
| H26 | 1.870 | 1.426 | -0.866 |

10.075 eV higher:
| atom | x (Å) | y (Å) | z (Å) |
| --- | --- | --- | --- |
| C1 | -1.674 | -2.436 | 0.078 |
| Si2 | -0.005 | -1.092 | 0.301 |
| C3 | 0.485 | -1.136 | 1.878 |
| C4 | 1.010 | -1.547 | -0.921 |
| C5 | -0.841 | 0.822 | -0.172 |
| C6 | -1.001 | 1.111 | -1.691 |
| O7 | -1.657 | 0.588 | -2.682 |
| N8 | -0.374 | 2.169 | -1.460 |
| C9 | -0.426 | 1.978 | -0.013 |
| C10 | 1.190 | 2.068 | 0.756 |
| O11 | 1.841 | 1.283 | 0.023 |
| H12 | -1.205 | -3.376 | 0.193 |
| H13 | -2.147 | -2.171 | -0.810 |
| H14 | -2.339 | -2.202 | 0.972 |
| H15 | 1.513 | -0.612 | 1.799 |
| H16 | 0.896 | -2.153 | 2.003 |
| H17 | 0.054 | -0.852 | 2.781 |
| H18 | 1.948 | -0.945 | -1.004 |
| H19 | 1.320 | -2.643 | -1.104 |
| H20 | 0.524 | -1.403 | -2.118 |
| H21 | -2.008 | 0.480 | 0.370 |
| H22 | -0.463 | 2.759 | -1.992 |
| H23 | -1.072 | 2.683 | 0.522 |
| H24 | 1.141 | 1.784 | 1.859 |
| H25 | 1.148 | 3.150 | 0.675 |
| H26 | 1.961 | 1.339 | -0.919 |